**Cube of single atoms of C and Mg, CMg17, computed**

Start (Å):
Mg (-0.04, 0.04, -0.01); Mg (2.14, -0.02, 0.05); Mg (4.43, -0.00, 0.04); Mg (4.69, 1.90, -0.03); Mg (4.62, 4.14, 0.00); Mg (2.91, 4.68, 0.02); Mg (0.72, 4.62, -0.04); Mg (-0.02, 3.12, -0.05); Mg (-0.07, 0.09, 3.55); Mg (3.14, 0.02, 4.62); Mg (4.63, 0.74, 4.60); Mg (4.59, 2.89, 4.50); Mg (4.18, 4.71, 4.54); Mg (2.04, 4.77, 4.56); Mg (-0.04, 4.48, 4.72); Mg (-0.06, 2.17, 4.77); C (4.59, 0.01, 2.40); Mg (0.14, 4.61, 2.17)

Relaxed: CMg17
Energy released: 39.8 eV, ±2%

Relaxed positions (Å):
Mg 1.70 1.80 -0.33
Mg 2.44 -1.05 0.80
Mg 5.53 -2.08 1.66
Mg 4.41 0.75 -0.36
Mg 4.21 3.49 0.72
Mg 1.75 3.24 2.40
Mg 0.90 4.99 0.32
Mg -1.16 3.40 2.18
Mg 0.35 0.53 2.09
Mg 3.18 0.49 3.09
Mg 5.74 1.22 2.18
Mg 4.31 3.27 3.85
Mg 2.99 6.00 2.52
Mg 1.94 4.91 5.07
Mg -1.03 4.31 4.97
Mg 0.88 2.02 4.81
C 4.40 -0.38 1.49
Mg 0.06 6.08 2.94

Heated to 2200 K, 1.5 ps at each temperature: CMg7 and 10 Mg

**Cube of single atoms of F and Li, Li9F9**

Start (Å):
Li (1.99, 0.04, 0.04); F (3.95, 0.02, 0.02); Li (4.12, 1.73, -0.03); F (4.13, 3.63, -0.04); Li (2.71, 4.24, 0.05); F (0.65, 4.19, 0.03); Li (-0.07, 2.92, 0.01); F (0.06, 0.06, 3.02); Li (2.75, -0.06, 4.15); F (4.17, 0.68, 4.14); Li (4.22, 2.52, 4.22); F (3.60, 4.19, 4.23); Li (1.78, 4.16, 4.22); F (-0.02, 4.01, 4.14); Li (0.03, 2.00, 4.12); F (4.26, -0.02, 2.10); Li (4.27, 4.14, 2.07); F (-0.04, 4.24, 2.01)

Relaxed: Li9F9
Energy released: 18.8 eV, ±2%

Relaxed positions (Å):
Li 2.92 0.84 1.28
F 3.19 1.57 -0.35
Li 4.55 2.44 0.35
F 3.75 4.03 0.49
Li 2.44 3.23 -0.58
F 0.86 3.90 -0.51
Li 0.28 4.27 1.00
F 1.47 0.56 2.23
Li 1.79 0.35 4.07
F 3.44 0.37 4.49
Li 4.03 1.84 3.89
F 3.14 3.46 3.91
Li 1.39 3.27 4.16
F 0.64 1.69 4.49
Li 0.26 1.74 2.74
F 4.32 1.92 2.06
Li 3.63 3.68 2.23
F 0.48 3.54 2.55

**House of single atoms of C, H, N and O, C4H4N4O4**

Start (Å):
C (-2.57, 0.07, -0.01); N (-1.39, -0.06, -0.04); O (-0.12, -0.12, -0.00); H (0.96, -0.02, 0.04); C (2.25, -0.02, 0.15); N (2.49, 0.80, -0.02); O (2.60, 2.09, 0.05); H (2.49, 3.30, -0.08); C (1.80, 4.12, -0.02); N (0.97, 5.05, 0.03); O (0.17, 5.96, 0.09); H (-0.68, 5.28, 0.19); C (-1.56, 4.39, 0.15); N (-2.47, 3.57, 0.12); O (-2.51, 2.39, 0.01); H (-2.66, 1.18, -0.03)

Relaxed: 4 CHNO
Energy released: 1739 kJ/mol, ±2%

Relaxed positions (Å):
C -2.07 0.25 0.05
N -1.24 -0.55 0.05
O -0.36 -1.40 0.05
H 1.35 -0.51 0.02
C 2.13 0.23 0.01
N 2.88 1.11 -0.00
O 3.69 2.02 -0.01
H 2.75 3.70 0.01
C 2.03 4.50 0.03
N 1.20 5.30 0.04
O 0.33 6.16 0.06
H -1.36 5.25 0.06
C -2.14 4.51 0.06
N -2.90 3.64 0.06
O -3.72 2.73 0.06
H -2.80 1.05 0.05

**House of single atoms of O and Si, Si8O8**

Start (Å):
O (-3.57, -0.01, 0.01); Si (-2.04, -0.06, 0.04); O (-0.19, 0.04, 0.02); Si (1.35, -0.04, -0.07); O (3.18, 0.05, 0.05); O (3.46, 1.24, -0.03); O (3.42, 2.86, -0.05); Si (3.67, 4.71, 0.10); O (2.48, 5.84, -0.06); Si (1.36, 7.02, -0.09); Si (0.15, 8.21, 0.07); Si (-1.07, 7.31, -0.05); Si (-2.18, 6.21, -0.06); O (-3.35, 4.89, 0.01); Si (-3.54, 3.46, -0.00); O (-3.60, 1.80, 0.04)

Relaxed: Si8O8
Energy released: 4100 kJ/mol, ±2%

Relaxed positions (Å):
O (-0.85, 3.35, -1.09); Si (0.07, 2.41, -0.12); O (0.40, 1.03, -0.87); Si (1.08, -0.46, -0.94); O (1.18, -0.79, 0.90); O (2.33, -0.25, 0.43); O (1.43, 3.20, 0.25); Si (2.46, 4.48, 0.31); O (1.51, 5.81, 0.10); Si (-0.06, 6.33, 0.01); Si (-0.79, 8.30, -0.84); Si (-2.04, 6.56, -1.60); Si (-1.59, 4.65, -0.41); O (-2.53, 4.03, 0.79); Si (-2.25, 2.74, 1.80); O (-0.81, 2.15, 1.23)

**Pair of linked rings of single atoms of Cl, Na and O, Na11Cl7O6**

Start (Å):
Cl 4.50 0.09 0.01
Na 3.60 2.13 0.03
Na 2.26 3.67 -0.05
O -0.06 4.34 -0.10
Cl -2.33 3.91 -0.02
Na -3.81 2.06 0.09
Na -4.17 0.06 -0.03
O -3.77 -2.12 0.10
O -2.14 -3.85 0.00
Na -0.01 -4.34 -0.01
Cl 2.10 -3.62 -0.02
O 3.65 -2.23 -0.05
Na 8.95 0.02 -0.07
Na 8.15 -0.05 2.14
Na 6.60 -0.03 3.75
Na 4.52 0.07 4.30
O 2.21 -0.06 4.01
Cl 0.72 -0.03 2.14
O 0.29 -0.09 0.01
Cl 0.82 -0.05 -2.24
Na 2.30 -0.06 -3.91
Na 4.61 -0.06 -4.26
Cl 6.54 0.07 -3.67
Cl 8.11 0.15 -2.19

Relaxed: Na11Cl7O6
Energy released: 4204 kJ/mol, ±2%

Relaxed positions (Å):
Cl (6.79, 0.18, 1.58); Na (3.99, 0.99, 1.61); Na (1.16, 2.65, -0.42); O (3.33, 2.33, -0.15); Cl (-1.13, 3.56, -1.44); Na (-1.95, 1.46, -0.15); Na (0.10, -1.42, -1.71); O (1.58, -2.75, -0.64); O (0.69, -2.39, 0.31); Na (2.82, -3.26, 1.27); Cl (5.41, -3.60, 0.48); O (3.32, -1.15, 1.60); Na (6.90, -1.55, -0.39); Na (3.67, -1.45, -0.59); Na (5.21, -1.67, 2.43); Na (1.32, -0.55, 1.97); O (1.74, 1.59, 2.90); Cl (0.49, 2.30, 2.31); O (-0.13, 1.33, 1.21); Cl (-2.13, -0.20, -2.17); Na (-0.75, 1.76, -3.25); Na (4.18, 1.64, -2.05); Cl (1.57, 0.73, -2.46); Cl (5.46, -0.54, -2.29)

**Table of single atoms of H, O and S, H16S4O2**

Start (Å):
H (-2.79, -1.88, 0.01); H (-1.35, -1.89, 0.07); H (-0.09, -1.87, 0.02); H (1.22, -1.87, -0.06); H (2.44, -1.87, -0.01); H (2.79, -0.76, 0.07); H (2.79, 0.50, 0.05); H (2.77, 1.88, -0.02); H (1.49, 1.77, 0.05); H (0.21, 1.87, 0.02); H (-1.18, 1.76, -0.07); H (-2.40, 1.98, 0.06); H (-2.73, 0.71, 0.13); H (-2.71, -0.44, -0.01); S (-2.82, -1.94, -1.37); S (-2.72, -1.88, -2.77); O (-2.85, 1.85, -1.27); O (-2.83, 1.81, -2.80); H (2.84, -1.90, -1.35); H (2.73, -1.83, -2.86); S (2.87, 1.87, -1.27); S (2.80, 1.77, -2.71)

Relaxed: 2 HS2, 7 H2 and O2
Energy released: 3741 kJ/mol, ±2%